# Reaction enthalpies from bond strengths, computed (isolated molecules, 298.15 K, bond dissociation enthalpies in kcal/mol, from a machine-learned potential, ±0.4 kcal/mol)

Oc1ccc(Br)o1 + hydrogen ([H][H]) → 2-bromofuran (Brc1ccco1) + water (O): ΔH -16.9 kcal/mol
  broken: C-O in Oc1ccc(Br)o1 118.1, H-H in hydrogen ([H][H]) 104.1
  formed: C-H in 2-bromofuran (Brc1ccco1) 120.5, O-H in water (O) 118.6